# Computed bonds broken and formed (isolated molecules, 298.15 K, bond dissociation enthalpies in kcal/mol, from a machine-learned potential, ±0.6 kcal/mol)

O=C1OCCC1c1ccc(Cl)cc1 + chloromethane (CCl) → CC1CC(c2ccc(Cl)cc2)C(=O)O1 + hydrogen chloride (Cl): ΔH -12.5 kcal/mol
  broken: C-H in O=C1OCCC1c1ccc(Cl)cc1 97.4, C-Cl in chloromethane (CCl) 83.6
  formed: C-C in CC1CC(c2ccc(Cl)cc2)C(=O)O1 90.5, H-Cl in hydrogen chloride (Cl) 103.0

O=C1OCCC1c1ccc([N+](=O)[O-])cc1 + methane (C) → CC1CCOC1=O + nitrobenzene (O=[N+]([O-])c1ccccc1): ΔH 3.2 kcal/mol
  broken: C-C in O=C1OCCC1c1ccc([N+](=O)[O-])cc1 97.4, C-H in methane (C) 104.7
  formed: C-C in CC1CCOC1=O 85.5, C-H in nitrobenzene (O=[N+]([O-])c1ccccc1) 113.4

O=C1OCCC1c1ccco1 + hydrogen peroxide (OO) → water (O) + O=C1OCC(O)C1c1ccco1: ΔH -64.9 kcal/mol
  broken: H-C in O=C1OCCC1c1ccco1 100.2, O-O in hydrogen peroxide (OO) 50.1
  formed: H-O in water (O) 118.6, C-O in O=C1OCC(O)C1c1ccco1 96.6